Calculated effects of one substituent (gas phase, 298.15 K, ±0.5 kcal/mol)

Addition of bromine to the C=C bond with BrBr:

| substituent | molecule | product | reaction enthalpy (kcal/mol) |
| --- | --- | --- | --- |
| chloromethyl | ClCC1=CC1CCl | ClCC1C(Br)C1(Br)CCl | -46.3 |
| H | ClCC1C=C1 | ClCC1C(Br)C1Br | -47.5 |
| amino | NC1=CC1CCl | NC1(Br)C(Br)C1CCl | -44.2 |
| methoxy | COC1=CC1CCl | COC1(Br)C(Br)C1CCl | -46.4 |
| difluoromethyl | FC(F)C1=CC1CCl | FC(F)C1(Br)C(Br)C1CCl | -47.5 |
| ethyl | CCC1=CC1CCl | CCC1(Br)C(Br)C1CCl | -46.9 |
| aminomethyl | NCC1=CC1CCl | NCC1(Br)C(Br)C1CCl | -47.7 |

Bond dissociation enthalpy:

| substituent | molecule | product | bond dissociation enthalpy (kcal/mol) |
| --- | --- | --- | --- |
| fluoro | CC(=O)CCCCF | CC(=O)CCC[CH]F + [H] | 99.4 |
| cyclopropyl | CC(=O)CCCCC1CC1 | CC(=O)CCC[CH]C1CC1 + [H] | 96.2 |
| formyl | CC(=O)CCCCC=O | CC(=O)CCC[CH]C=O + [H] | 89.0 |
| ethynyl | C#CCCCCC(C)=O | C#C[CH]CCCC(C)=O + [H] | 88.8 |
| chloro | CC(=O)CCCCCl | CC(=O)CCC[CH]Cl + [H] | 96.9 |
| carboxy | CC(=O)CCCCC(=O)O | CC(=O)CCC[CH]C(=O)O + [H] | 93.4 |
| H | CCCCC(C)=O | [CH2]CCCC(C)=O + [H] | 101.3 |
| bromo | CC(=O)CCCCBr | CC(=O)CCC[CH]Br + [H] | 98.4 |
| mercapto | CC(=O)CCCCS | CC(=O)CCC[CH]S + [H] | 94.3 |
| phenyl | CC(=O)CCCCc1ccccc1 | CC(=O)CCC[CH]c1ccccc1 + [H] | 86.7 |
| methoxy | COCCCCC(C)=O | CO[CH]CCCC(C)=O + [H] | 93.8 |
| methoxycarbonyl | COC(=O)CCCCC(C)=O | COC(=O)[CH]CCCC(C)=O + [H] | 93.7 |
| dimethylamino | CC(=O)CCCCN(C)C | CC(=O)CCC[CH]N(C)C + [H] | 92.2 |
| amino | CC(=O)CCCCN | CC(=O)CCC[CH]N + [H] | 91.5 |
| ethyl | CCCCCCC(C)=O | CC[CH]CCCC(C)=O + [H] | 99.2 |
| acetamido | CC(=O)CCCCNC(C)=O | CC(=O)CCC[CH]NC(C)=O + [H] | 92.3 |
| benzyl | CC(=O)CCCCCc1ccccc1 | CC(=O)CCC[CH]Cc1ccccc1 + [H] | 97.7 |
| methylsulfonyl | CC(=O)CCCCS(C)(=O)=O | CC(=O)CCC[CH]S(C)(=O)=O + [H] | 97.8 |
| acetyl | CC(=O)CCCCC(C)=O | CC(=O)[CH]CCCC(C)=O + [H] | 91.4 |
| carbamoyl | CC(=O)CCCCC(N)=O | CC(=O)CCC[CH]C(N)=O + [H] | 94.4 |
| tert-butyl | CC(=O)CCCCC(C)(C)C | CC(=O)CCC[CH]C(C)(C)C + [H] | 99.1 |
| methyl | CCCCCC(C)=O | C[CH]CCCC(C)=O + [H] | 99.0 |
| aminomethyl | CC(=O)CCCCCN | CC(=O)CCC[CH]CN + [H] | 99.6 |
| acetoxy | CC(=O)CCCCOC(C)=O | CC(=O)CCC[CH]OC(C)=O + [H] | 98.5 |
| nitro | CC(=O)CCCC[N+](=O)[O-] | CC(=O)CCC[CH][N+](=O)[O-] + [H] | 96.5 |
| methylthio | CSCCCCC(C)=O | CS[CH]CCCC(C)=O + [H] | 92.0 |
| cyano | CC(=O)CCCCC#N | CC(=O)CCC[CH]C#N + [H] | 92.9 |
| hydroxymethyl | CC(=O)CCCCCO | CC(=O)CCC[CH]CO + [H] | 99.3 |
| isopropyl | CC(=O)CCCCC(C)C | CC(=O)CCC[CH]C(C)C + [H] | 99.1 |
| hydroxy | CC(=O)CCCCO | CC(=O)CCC[CH]O + [H] | 94.2 |
| vinyl | C=CCCCCC(C)=O | C=C[CH]CCCC(C)=O + [H] | 85.2 |
| trifluoromethyl | CC(=O)CCCCC(F)(F)F | CC(=O)CCC[CH]C(F)(F)F + [H] | 102.2 |

| substituent | molecule | product | bond dissociation enthalpy (kcal/mol) |
| --- | --- | --- | --- |
| acetamido | CC(=O)Nc1cccc(S(=O)(=O)NCCN)c1 | CC(=O)Nc1cccc(S([NH])(=O)=O)c1 + [CH2]CN | 93.8 |
| tert-butyl | CC(C)(C)c1cccc(S(=O)(=O)NCCN)c1 | CC(C)(C)c1cccc(S([NH])(=O)=O)c1 + [CH2]CN | 92.3 |
| methylthio | CSc1cccc(S(=O)(=O)NCCN)c1 | CSc1cccc(S([NH])(=O)=O)c1 + [CH2]CN | 91.6 |
| fluoro | NCCNS(=O)(=O)c1cccc(F)c1 | [CH2]CN + [NH]S(=O)(=O)c1cccc(F)c1 | 92.9 |
| vinyl | C=Cc1cccc(S(=O)(=O)NCCN)c1 | C=Cc1cccc(S([NH])(=O)=O)c1 + [CH2]CN | 94.8 |
| cyclopropyl | NCCNS(=O)(=O)c1cccc(C2CC2)c1 | [CH2]CN + [NH]S(=O)(=O)c1cccc(C2CC2)c1 | 92.5 |
| nitro | NCCNS(=O)(=O)c1cccc([N+](=O)[O-])c1 | [CH2]CN + [NH]S(=O)(=O)c1cccc([N+](=O)[O-])c1 | 93.4 |
| H | NCCNS(=O)(=O)c1ccccc1 | [CH2]CN + [NH]S(=O)(=O)c1ccccc1 | 92.4 |
| aminomethyl | NCCNS(=O)(=O)c1cccc(CN)c1 | [CH2]CN + [NH]S(=O)(=O)c1cccc(CN)c1 | 92.5 |
| hydroxymethyl | NCCNS(=O)(=O)c1cccc(CO)c1 | [CH2]CN + [NH]S(=O)(=O)c1cccc(CO)c1 | 92.3 |
| bromo | NCCNS(=O)(=O)c1cccc(Br)c1 | [CH2]CN + [NH]S(=O)(=O)c1cccc(Br)c1 | 93.1 |
| formyl | NCCNS(=O)(=O)c1cccc(C=O)c1 | [CH2]CN + [NH]S(=O)(=O)c1cccc(C=O)c1 | 95.7 |
| ethyl | CCc1cccc(S(=O)(=O)NCCN)c1 | CCc1cccc(S([NH])(=O)=O)c1 + [CH2]CN | 92.1 |
| methoxycarbonyl | COC(=O)c1cccc(S(=O)(=O)NCCN)c1 | COC(=O)c1cccc(S([NH])(=O)=O)c1 + [CH2]CN | 92.8 |
| dimethylamino | CN(C)c1cccc(S(=O)(=O)NCCN)c1 | CN(C)c1cccc(S([NH])(=O)=O)c1 + [CH2]CN | 92.3 |
| methoxy | COc1cccc(S(=O)(=O)NCCN)c1 | COc1cccc(S([NH])(=O)=O)c1 + [CH2]CN | 92.2 |
| chloro | NCCNS(=O)(=O)c1cccc(Cl)c1 | [CH2]CN + [NH]S(=O)(=O)c1cccc(Cl)c1 | 93.0 |
| carboxy | NCCNS(=O)(=O)c1cccc(C(=O)O)c1 | [CH2]CN + [NH]S(=O)(=O)c1cccc(C(=O)O)c1 | 92.5 |
| isopropyl | CC(C)c1cccc(S(=O)(=O)NCCN)c1 | CC(C)c1cccc(S([NH])(=O)=O)c1 + [CH2]CN | 94.7 |
| ethynyl | C#Cc1cccc(S(=O)(=O)NCCN)c1 | C#Cc1cccc(S([NH])(=O)=O)c1 + [CH2]CN | 92.9 |
| acetoxy | CC(=O)Oc1cccc(S(=O)(=O)NCCN)c1 | CC(=O)Oc1cccc(S([NH])(=O)=O)c1 + [CH2]CN | 95.4 |
| acetyl | CC(=O)c1cccc(S(=O)(=O)NCCN)c1 | CC(=O)c1cccc(S([NH])(=O)=O)c1 + [CH2]CN | 92.2 |
| trifluoromethyl | NCCNS(=O)(=O)c1cccc(C(F)(F)F)c1 | [CH2]CN + [NH]S(=O)(=O)c1cccc(C(F)(F)F)c1 | 93.1 |
| cyano | N#Cc1cccc(S(=O)(=O)NCCN)c1 | N#Cc1cccc(S([NH])(=O)=O)c1 + [CH2]CN | 93.5 |
| hydroxy | NCCNS(=O)(=O)c1cccc(O)c1 | [CH2]CN + [NH]S(=O)(=O)c1cccc(O)c1 | 95.0 |
| methylsulfonyl | CS(=O)(=O)c1cccc(S(=O)(=O)NCCN)c1 | CS(=O)(=O)c1cccc(S([NH])(=O)=O)c1 + [CH2]CN | 92.9 |
| methyl | Cc1cccc(S(=O)(=O)NCCN)c1 | Cc1cccc(S([NH])(=O)=O)c1 + [CH2]CN | 92.3 |
| amino | NCCNS(=O)(=O)c1cccc(N)c1 | [CH2]CN + [NH]S(=O)(=O)c1cccc(N)c1 | 92.3 |
| carbamoyl | NCCNS(=O)(=O)c1cccc(C(N)=O)c1 | [CH2]CN + [NH]S(=O)(=O)c1cccc(C(N)=O)c1 | 93.1 |
| mercapto | NCCNS(=O)(=O)c1cccc(S)c1 | [CH2]CN + [NH]S(=O)(=O)c1cccc(S)c1 | 95.0 |